Bonds broken and formed, calculated (gas phase, 298.15 K, bond dissociation enthalpies in kcal/mol, machine-learned potential, ±0.5 kcal/mol)

C1CC2NSCC12 + ClCl -> ClC12CCC1CSN2 + Cl; broken C-H in C1CC2NSCC12 101.5, Cl-Cl in ClCl 57.8; formed C-Cl in ClC12CCC1CSN2 88.9, H-Cl in Cl 103.0; ΔH 159.3 - 191.9 = -32.6 kcal/mol